## Geometry (calculated, gas phase, Å, at the energy minimum)

### CCC(=C=O)P(C)C, C6H11OP

19
CCC(=C=O)P(C)C C6H11OP
H -0.6619 -0.6400 2.1587
C 0.1533 -2.5316 -0.6559
H 1.0972 2.8907 1.3399
H -1.4017 0.9132 1.7217
O -2.0237 1.3655 -1.4258
H -0.9096 -2.6729 -0.4635
H 1.3512 2.7047 -0.3986
C 0.7172 2.4136 0.4366
H 1.4516 -1.1918 -1.7260
H 0.6626 -2.4407 0.3041
H -0.0818 0.8513 2.9072
H -0.2984 2.7711 0.2577
C -1.1189 0.6746 -1.1713
H -0.1266 -1.3861 -2.4619
C -0.4664 0.4167 1.9841
C -0.0691 -0.0232 -0.8125
H 0.5358 -3.4213 -1.1550
C 0.3873 -1.2880 -1.5053
P 0.8019 0.5944 0.6658

Rotational constants (GHz): 1.894, 1.399, 1.036

### CCC(=C=O)[N+](=O)[O-], C4H5NO3

13
CCC(=C=O)[N+](=O)[O-] C4H5NO3
C 0.4266 -0.8429 1.4050
C -0.6746 -0.1278 0.6301
H -0.9840 0.7759 1.1551
O 1.0307 1.9812 0.0052
H 0.0860 -1.0790 2.4116
H -1.5554 -0.7648 0.5442
C -0.2588 0.2745 -0.7506
H 0.7064 -1.7719 0.9108
H 1.3091 -0.2121 1.4835
N 0.6412 1.3627 -0.9732
C -0.6507 -0.3221 -1.8751
O 0.9567 1.6032 -2.1386
O -1.0331 -0.8770 -2.8081

Rotational constants (GHz): 2.468, 2.028, 1.202

### CCC(=C=O)[Si](C)(C)C, C7H14OSi

23
CCC(=C=O)[Si](C)(C)C C7H14OSi
C 0.7116 2.1384 -0.7547
C -0.4569 -0.6589 -0.7458
H 0.7282 -0.4252 2.3074
H -0.3794 0.9275 2.0691
H -0.2792 2.5600 -0.5797
H -1.9813 -0.9578 1.5604
H -2.4971 -0.6458 -1.4431
C -0.0329 -1.6898 -1.4335
C -2.5179 -1.1894 0.6415
H 1.3431 1.2304 2.2706
H -2.4286 -2.2606 0.4657
H 2.6961 -0.3820 -1.4848
C 0.6149 0.5478 1.8288
H -3.5717 -0.9536 0.7898
H 3.3253 0.3295 -0.0009
Si 0.8646 0.4292 -0.0185
H 1.4418 2.8169 -0.3104
O 0.3894 -2.5907 -2.0415
H -2.0864 0.6628 -0.3673
H 2.6462 -1.2970 0.0219
C -1.9444 -0.4061 -0.5343
H 0.8799 2.1159 -1.8315
C 2.5346 -0.3015 -0.4092

Rotational constants (GHz): 1.441, 1.112, 0.816

### CCC(=C=O)c1cccs1, C8H8OS

18
CCC(=C=O)c1cccs1 C8H8OS
C -1.3435 -0.1301 -2.6361
C 2.3009 -0.4409 0.8006
C -1.3028 1.2093 -0.7456
H 2.2120 -0.2607 -0.2698
H -1.4809 -0.4822 -3.6438
H 3.1439 -1.1112 0.9634
H 2.5166 0.5094 1.2864
C -1.6886 1.0791 -2.1072
H -2.1798 1.8562 -2.6715
C 1.0175 -1.0490 1.3544
C -0.1941 -0.1793 1.0980
H 0.8422 -2.0271 0.8987
H 1.1148 -1.2237 2.4259
H -1.4571 2.0989 -0.1529
O -1.4039 0.8313 3.0167
C -0.8413 0.3600 2.1134
S -0.5714 -1.1285 -1.4761
C -0.6845 0.0884 -0.2547

Rotational constants (GHz): 1.698, 0.891, 0.665